# Computed conformers (isolated molecules, atoms numbered as in the SMILES, hydrogens last, ±0.1 kcal/mol)

## C[S@@](=O)[C@H]1COC(=O)[C@@H]1C(=O)O

conformer: shape, ΔE (kcal/mol)
1: C1-S2-C4-C5 175°; C7-C9-C10-O11 -142°; C9-C10-O12-H20 -12°; hydrogen bond O12-H···O8 1.84 Å, 0.00
2: C1-S2-C4-C5 180°; C7-C9-C10-O11 -95°; C9-C10-O12-H20 -176°, 2.20
3: C1-S2-C4-C5 -178°; C7-C9-C10-O11 117°; C9-C10-O12-H20 177°, 3.81
4: C1-S2-C4-C5 -58°; C7-C9-C10-O11 -136°; C9-C10-O12-H20 -10°; hydrogen bond O12-H···O8 1.99 Å, 4.06

## C[S@@](=O)[C@@H]1COC(=O)[C@@H]1C(C)(C)C

1: C1-S2-C4-C5 -75°; C7-C9-C10-C11 -173°, 0.00
2: C1-S2-C4-C5 63°; C7-C9-C10-C11 -53°, 0.26
3: C1-S2-C4-C5 -147°; C7-C9-C10-C11 -58°, 1.23

## C[S@@](=O)[C@H]1COC(=O)[C@@H]1C(C)(C)C

1: C1-S2-C4-C5 -57°; C7-C9-C10-C11 -61°, 0.00
2: C1-S2-C4-C5 78°; C7-C9-C10-C11 -177°, 1.55
3: C1-S2-C4-C5 173°; C7-C9-C10-C11 61°, 2.18
4: C1-S2-C4-C5 -73°; C7-C9-C10-C11 70°, 3.47

## C[S@@](=O)[C@@H]1COC(=O)[C@@H]1C(F)F

1: C1-S2-C4-C5 -158°; C7-C9-C10-F11 -70°, 0.00
2: C1-S2-C4-C5 -166°; C7-C9-C10-F11 177°, 0.05
3: C1-S2-C4-C5 -139°; C7-C9-C10-F11 -165°, 1.56
4: C1-S2-C4-C5 -76°; C7-C9-C10-F11 -172°, 2.36
5: C1-S2-C4-C5 -65°; C7-C9-C10-F11 172°, 2.44

## C[S@@](=O)[C@@H]1COC(=O)[C@H]1C(F)F

1: C1-S2-C4-C5 -61°; C7-C9-C10-F11 -177°, 0.00
2: C1-S2-C4-C5 -166°; C7-C9-C10-F11 -177°, 0.41
3: C1-S2-C4-C5 56°; C7-C9-C10-F11 180°, 0.66
4: C1-S2-C4-C5 -155°; C7-C9-C10-F11 -166°, 1.09

## C[S@@](=O)[C@H]1COC(=O)[C@H]1C(F)F

1: C1-S2-C4-C5 -54°; C7-C9-C10-F11 -175°, 0.00
2: C1-S2-C4-C5 -55°; C7-C9-C10-F11 -72°, 1.73
3: C1-S2-C4-C5 68°; C7-C9-C10-F11 55°, 2.21
4: C1-S2-C4-C5 148°; C7-C9-C10-F11 167°, 2.53
5: C1-S2-C4-C5 -51°; C7-C9-C10-F11 49°, 2.65